**Computed electron affinities of radicals (isolated molecules, 298.15 K, from a machine-learned potential, ±2 kJ/mol)**

| radical | anion | electron affinity (kJ/mol) |
| --- | --- | --- |
| O=C([N]CC(F)(F)F)NCBr | O=C([N-]CC(F)(F)F)NCBr | 341 |